Calculated isomers (gas phase, 298.15 K)

C15H18O (±3 kJ/mol)

isomer	enthalpy above the lowest of these (kJ/mol)
COc1ccc(CC=C=CC2CCC2)cc1	35.0
C=C(CO/C=C/Cc1ccccc1)C1CC1	0.0

C13H15N6O2PS (±4 kJ/mol)

isomer	enthalpy above the lowest of these (kJ/mol)
COC(=O)[C@](S)([P@](C)c1nnc(C#N)[nH]1)C(C)(CC#N)CC#N	208.7
CSc1ncc(C(=O)NC(=O)Nc2cnccn2)c(P(C)C)n1	0.0

C14H13ClN2 (±1.1 kJ/mol)

isomer	enthalpy above the lowest of these (kJ/mol)
C/N=C(/Cc1ccc(Cl)cc1)c1ccncc1	1.1
C/N=C(\Cc1ccc(Cl)cc1)c1ccncc1	0.0

C15H23N3O3S (±4 kJ/mol)

isomer	enthalpy above the lowest of these (kJ/mol)
CC(=O)[C@H]1CS[C@H](C[C@H]2CCC[C@@H](Oc3ncno3)C2)N1C	42.6
O=S(=O)(Nc1cccnn1)[C@H]1CCO[C@H]2CCCC[C@@H]2CC1	35.1
Cc1onc2c1[C@](CCO)(NC(=O)C1CCSCC1)CNC2	10.3
C[C@H](Oc1cnncc1CCO)C(=O)N[C@@H]1CCCSCC1	0.0